Distorted molecules, calculated positions (Å) and forces (eV/Å, ±0.009). Atoms in the order of the SMILES, hydrogens last

# C=CCC[C@H](C#N)OC(F)(F)F

Energy above the relaxed shape: 1.23 eV

atom x y z Fx Fy Fz
C1 0.10 -2.53 -0.46 1.39 -4.10 -5.69
C2 0.20 -2.02 0.69 -0.73 2.42 4.03
C3 -0.80 -0.98 1.24 0.99 0.70 -5.55
C4 -0.10 0.34 1.47 -0.85 2.41 -0.43
C5 0.42 1.05 0.22 3.05 -0.72 -1.76
C6 1.33 2.28 0.42 -2.37 -2.47 0.50
N7 1.91 3.20 0.78 0.93 1.14 0.17
O8 -0.68 1.39 -0.57 -0.96 0.34 0.88
C9 -0.53 1.44 -1.87 -1.52 -0.10 -1.36
F10 -0.31 0.23 -2.42 0.18 0.19 0.14
F11 -1.72 1.87 -2.37 1.02 -0.17 0.16
F12 0.43 2.24 -2.27 0.26 0.19 -0.18
H13 0.84 -3.36 -0.84 -1.39 1.83 0.99
H14 -0.64 -2.32 -1.25 0.03 0.27 0.78
H15 1.00 -2.31 1.36 0.06 -0.04 0.10
H16 -1.62 -0.85 0.39 1.40 -0.34 2.46
H17 -1.08 -1.27 2.17 -1.85 -1.20 2.80
H18 0.73 0.26 2.10 1.45 -0.54 1.11
H19 -0.74 1.09 2.00 0.11 -0.61 -0.46
H20 1.10 0.35 -0.42 -1.20 0.80 1.30

# CC(=O)CC[C@H](O)[C@@H](O)N(C)C

Energy above the relaxed shape: 0.49 eV

atom x y z Fx Fy Fz
C1 0.39 -3.73 0.39 0.69 -0.17 -0.88
C2 0.76 -2.44 -0.29 2.86 1.32 1.10
O3 1.97 -2.10 -0.34 -2.51 -0.77 -0.28
C4 -0.35 -1.54 -0.73 -1.10 -2.19 -0.08
C5 0.00 -0.41 -1.62 0.25 0.64 -1.68
C6 0.82 0.73 -1.05 0.20 0.84 -0.25
O7 2.22 0.54 -1.10 0.01 -0.93 0.09
C8 0.47 1.11 0.37 0.32 -1.61 1.63
O9 1.28 2.17 0.82 1.08 0.41 -0.54
N10 -0.92 1.36 0.60 -0.37 0.86 -1.20
C11 -1.37 2.56 -0.18 -1.68 -0.86 4.40
C12 -1.23 1.52 2.00 0.87 0.06 0.59
H13 1.29 -4.15 0.87 -0.51 0.12 -0.13
H14 0.05 -4.38 -0.42 0.01 -0.27 0.19
H15 -0.43 -3.58 1.05 -0.35 0.03 0.47
H16 -0.91 -1.22 0.15 0.31 0.04 -0.09
H17 -1.07 -2.26 -1.23 0.52 0.89 0.24
H18 0.52 -0.73 -2.57 -0.35 0.01 0.90
H19 -0.95 0.02 -1.97 0.03 0.00 0.12
H20 0.65 1.60 -1.68 -0.06 0.10 -0.09
H21 2.35 -0.41 -0.87 0.15 0.55 -0.08
H22 0.74 0.23 1.03 -0.34 0.50 -0.62
H23 2.17 2.00 0.44 -0.90 0.16 0.36
H24 -2.45 2.65 0.08 0.61 0.14 -0.30
H25 -0.88 3.45 0.16 0.42 0.57 -0.02
H26 -1.31 2.41 -1.17 0.47 -0.49 -3.31
H27 -0.83 0.66 2.57 -0.09 0.13 -0.23
H28 -0.77 2.42 2.44 -0.17 -0.14 -0.12
H29 -2.30 1.55 2.18 -0.37 0.05 -0.19

# CC(=O)C[C@H](COC(F)(F)F)C(=O)O

Energy above the relaxed shape: 9.83 eV

atom x y z Fx Fy Fz
C1 -0.05 -3.06 -1.40 -2.13 -7.90 -4.37
C2 0.86 -2.19 -0.94 1.24 8.00 5.01
O3 1.99 -1.89 -1.20 1.32 -1.19 -1.07
C4 0.14 -1.14 0.16 -1.40 3.34 -9.90
C5 0.73 0.44 -0.04 3.59 -10.47 4.72
C6 0.36 1.18 1.03 0.04 4.25 9.12
O7 -1.04 1.30 1.04 -2.03 -1.14 -1.26
C8 -1.60 2.02 1.99 -3.01 1.69 -5.78
F9 -2.93 2.27 1.74 0.14 -2.00 -0.21
F10 -1.43 1.72 3.14 0.22 -5.50 8.28
F11 -1.15 3.18 2.00 3.28 7.43 -1.75
C12 0.42 0.94 -1.20 -2.73 3.51 -18.16
O13 -0.12 0.36 -2.35 2.55 2.40 7.36
O14 0.98 2.26 -1.56 4.07 -10.98 32.19
H15 -0.54 -3.72 -0.61 0.59 1.22 -0.95
H16 0.61 -3.82 -2.09 -1.80 1.34 1.39
H17 -0.83 -2.65 -2.09 0.65 0.08 0.87
H18 0.23 -1.52 1.02 0.63 -2.17 6.79
H19 -0.92 -1.09 -0.25 1.03 -0.08 1.16
H20 1.82 0.16 0.07 -0.57 0.85 -0.61
H21 0.86 2.18 1.06 -0.69 -0.41 -0.37
H22 0.57 0.81 2.19 0.29 0.04 -3.13
H23 0.87 2.47 -2.25 -5.29 7.70 -29.30

# O=[N+]([O-])c1ccc(CBCc2ccccc2)cc1

Energy above the relaxed shape: 2.05 eV

atom x y z Fx Fy Fz
O1 5.25 1.01 0.68 2.49 0.81 -0.36
N2 4.26 0.91 1.33 -3.36 -2.13 -1.58
O3 3.99 1.33 2.42 0.62 0.64 0.86
C4 3.15 0.14 0.63 -2.13 0.42 1.19
C5 1.88 0.06 1.37 3.03 -2.32 -6.20
C6 0.92 -0.66 0.66 -3.24 0.60 2.34
C7 0.95 -1.18 -0.64 2.21 1.44 1.02
C8 -0.13 -1.80 -1.35 -3.71 0.26 0.87
B9 -0.65 -0.61 -2.34 0.94 -1.39 1.33
C10 -1.72 0.39 -1.90 -0.50 0.47 -0.69
C11 -2.10 0.50 -0.42 1.34 0.21 -6.10
C12 -1.64 1.57 0.17 0.34 3.20 5.87
C13 -1.93 1.76 1.58 0.32 -0.91 -0.45
C14 -2.64 0.77 2.30 0.99 0.42 -4.42
C15 -3.13 -0.28 1.56 -1.29 -1.55 0.17
C16 -2.89 -0.35 0.17 -3.17 -4.91 2.03
C17 2.13 -0.96 -1.30 2.53 0.00 -0.27
C18 3.25 -0.35 -0.69 0.95 0.78 1.11
H19 1.77 0.53 2.24 -0.58 1.31 3.09
H20 -0.09 -0.71 1.19 1.27 -0.15 -0.71
H21 -0.94 -2.12 -0.58 1.27 0.23 -1.54
H22 0.26 -2.61 -1.92 0.08 -1.12 -0.49
H23 -0.06 -0.58 -3.36 -0.12 0.30 -0.45
H24 -1.53 1.37 -2.43 -0.38 -0.67 0.85
H25 -2.57 -0.05 -2.46 -0.04 0.12 0.04
H26 -1.04 2.30 -0.28 0.73 0.81 -0.81
H27 -1.50 2.57 2.15 0.04 0.34 -0.25
H28 -2.80 0.81 3.29 -0.46 0.39 3.34
H29 -3.75 -1.10 2.04 0.92 1.21 -0.66
H30 -3.31 -1.26 -0.38 0.64 1.45 0.76
H31 2.35 -1.38 -2.28 -0.43 0.04 -0.21
H32 4.25 -0.21 -1.18 -1.28 -0.30 0.30

# C=C[C@H](N)OC/C=C/COC

Energy above the relaxed shape: 11.39 eV

atom x y z Fx Fy Fz
C1 -2.49 -1.17 -1.75 8.74 2.93 -6.09
C2 -1.36 -1.09 -2.63 -2.32 3.59 1.83
C3 -0.61 0.38 -2.37 0.79 -6.44 1.26
N4 -0.69 0.98 -3.57 -12.51 12.30 28.40
O5 0.75 0.05 -1.93 1.73 2.12 -6.14
C6 1.09 -0.67 -0.89 -5.56 -2.06 3.65
C7 1.03 0.32 0.25 -2.87 -2.71 3.34
C8 0.14 0.19 1.35 1.38 -2.74 -3.96
C9 0.11 1.09 2.53 -7.25 -1.12 -1.19
O10 0.02 0.40 3.74 5.03 -0.64 0.62
C11 1.51 -0.08 3.97 -1.24 3.47 1.15
H12 -2.97 -1.93 -1.93 -5.97 -7.82 -1.42
H13 -2.55 -0.73 -0.89 -0.20 3.01 4.48
H14 -1.19 -1.57 -3.70 -0.51 0.72 2.57
H15 -0.88 0.85 -1.43 -1.57 0.57 -0.88
H16 -0.33 0.90 -4.20 15.98 -6.89 -28.23
H17 0.14 2.00 -3.39 -3.25 -2.64 -0.23
H18 0.34 -1.65 -0.86 1.09 2.25 0.75
H19 1.95 -1.22 -0.88 3.24 -0.69 -0.92
H20 1.72 1.09 0.03 0.62 1.15 0.52
H21 -0.63 -0.82 1.20 2.22 3.15 0.95
H22 -1.15 1.38 2.53 3.42 0.54 -0.30
H23 0.79 1.88 2.37 0.67 1.08 0.63
H24 1.70 -0.90 3.35 0.43 -0.77 -1.57
H25 2.31 0.90 3.81 -2.41 -3.01 0.56
H26 1.48 -0.51 4.97 0.30 0.66 0.20

# C=COCC(=C)c1cccs1

Energy above the relaxed shape: 6.30 eV

atom x y z Fx Fy Fz
C1 0.94 -0.14 2.82 -4.07 2.70 1.41
C2 0.04 0.80 2.28 0.48 -5.97 9.21
O3 -0.19 1.44 1.29 5.23 3.84 -8.83
C4 1.18 1.27 0.49 -13.06 2.51 -7.22
C5 1.07 0.05 -0.23 -2.04 -3.10 -4.09
C6 2.16 -0.67 -0.60 -2.35 0.40 1.16
C7 -0.32 -0.27 -0.98 3.85 -2.02 0.45
C8 -1.32 0.54 -1.21 -5.82 -1.55 -0.62
C9 -2.56 -0.32 -1.82 7.99 -0.05 -0.13
C10 -2.11 -1.39 -2.54 1.81 2.68 4.29
S11 -0.63 -1.89 -1.88 2.43 1.17 0.93
H12 0.76 -0.51 3.87 0.26 0.62 -1.89
H13 1.69 -0.45 2.23 2.88 -1.31 -1.44
H14 -0.83 1.04 2.77 -1.88 -0.47 3.32
H15 1.05 2.17 -0.26 0.01 -1.65 1.09
H16 2.01 1.41 0.78 9.98 1.77 5.87
H17 3.00 -0.36 0.00 0.97 -0.85 -0.55
H18 1.92 -1.57 -1.19 1.24 0.56 0.29
H19 -1.59 1.49 -0.80 0.55 0.13 0.04
H20 -3.36 0.12 -2.08 -6.00 3.22 -1.28
H21 -2.62 -2.17 -2.90 -2.46 -2.67 -2.00